Computed electron affinities of radicals (isolated molecules, 298.15 K, from a machine-learned potential, ±2 kJ/mol)

radical,anion,electron affinity (kJ/mol)
[O]Cc1cccc(-c2ccccc2)c1F,[O-]Cc1cccc(-c2ccccc2)c1F,224.0
O=C[CH]C(=O)CC(=O)O,O=C[CH-]C(=O)CC(=O)O,361.9
O=CCC(=O)[CH]C(=O)O,O=CCC(=O)[CH-]C(=O)O,351.7
[O]C(=O)CC(=O)CC=O,O=CCC(=O)CC(=O)[O-],400.5
C1C[N]C2CSOC2C1,C1C[N-]C2CSOC2C1,127.7
O=Cn1nnnc1[N]O,O=Cn1nnnc1[N-]O,293.9
[O]Nc1nnnn1C=O,O=Cn1nnnc1N[O-],249.6
CO[CH]S(=O)(=O)NCC1CC1,CO[CH-]S(=O)(=O)NCC1CC1,176.2
COCS(=O)(=O)[N]CC1CC1,COCS(=O)(=O)[N-]CC1CC1,298.2
C=C(C)C1OC1[S],C=C(C)C1OC1[S-],242.3
C=Cc1cnccc1C[O],C=Cc1cnccc1C[O-],239.2